## Geometry and vibrations, computed (gas phase, Å, at the energy minimum)

### C=Cc1c[nH]c(C=O)n1, C6H6N2O

Harmonic vibrations (cm^-1): 92, 126, 142, 236, 256, 314, 478, 490, 588, 626, 687, 704, 743, 780, 807, 942, 994, 1010, 1010, 1012, 1060, 1109, 1235, 1321, 1329, 1366, 1393, 1441, 1490, 1546, 1571, 1692, 1735, 3014, 3159, 3172, 3258, 3275, 3654
Zero-point energy: 298.2 kJ/mol
Entropy at 298.15 K (vibrations below 60 cm^-1 counted as 60): 367.2 J/(mol K)
Rotational constants (GHz): 5.028, 0.979, 0.820

15
C=Cc1c[nH]c(C=O)n1
C 0.6578 -1.6821 -2.2700
C -0.2377 -0.7447 -1.9506
C -0.2799 -0.0765 -0.6582
C -1.1657 0.9028 -0.2512
N -0.8145 1.2179 1.0266
C 0.2499 0.4382 1.3498
C 0.8915 0.5112 2.6579
O 0.5110 1.2711 3.5246
N 0.5989 -0.3547 0.3576
H 1.4092 -1.9893 -1.5571
H 0.6489 -2.1494 -3.2427
H -0.9887 -0.4409 -2.6693
H -1.9853 1.3775 -0.7594
H -1.2355 1.8902 1.6441
H 1.7401 -0.1714 2.7977

### CC(=O)OC/C=C\C(=O)CC(N)=O, C8H11NO4

Harmonic vibrations (cm^-1): 12, 20, 42, 50, 68, 85, 95, 128, 239, 283, 294, 342, 358, 382, 426, 474, 512, 530, 588, 605, 616, 658, 699, 714, 794, 862, 883, 914, 962, 974, 1004, 1052, 1060, 1074, 1091, 1110, 1156, 1192, 1242, 1271, 1299, 1346, 1374, 1377, 1413, 1448, 1452, 1457, 1481, 1488, 1622, 1659, 1726, 1771, 1802, 3044, 3067, 3089, 3142, 3144, 3144, 3174, 3184, 3199, 3550, 3701
Zero-point energy: 496.6 kJ/mol
Entropy at 298.15 K (vibrations below 60 cm^-1 counted as 60): 504.6 J/(mol K)
Rotational constants (GHz): 3.020, 0.259, 0.252

24
CC(=O)OC/C=C\C(=O)CC(N)=O
C -0.9057 4.7217 -1.0138
C -0.2832 3.4261 -0.5907
O 0.8961 3.2169 -0.4691
O -1.2251 2.4881 -0.3640
C -0.7202 1.2220 0.0841
C -0.0849 0.4746 -1.0442
C 0.4454 -0.7552 -0.9820
C 0.4804 -1.5501 0.2567
O -0.0074 -1.1316 1.2970
C 1.1812 -2.8911 0.1852
C 0.5437 -4.0449 0.9508
N 0.1156 -3.7533 2.2016
O 0.4985 -5.1565 0.4617
H -1.4139 4.5832 -1.9662
H -1.6508 5.0294 -0.2842
H -0.1351 5.4772 -1.1119
H -1.5845 0.6907 0.4718
H -0.0152 1.3680 0.8995
H -0.0690 0.9930 -1.9947
H 0.8742 -1.1930 -1.8722
H 2.1818 -2.7372 0.6003
H 1.3010 -3.2196 -0.8427
H -0.0287 -2.7864 2.4442
H -0.3944 -4.4721 2.6828

### COC[C@H](C)CC#N, C6H11NO

Harmonic vibrations (cm^-1): 46, 93, 139, 152, 184, 229, 237, 317, 367, 374, 431, 477, 622, 826, 893, 915, 956, 982, 1014, 1112, 1130, 1158, 1187, 1198, 1244, 1249, 1276, 1334, 1348, 1386, 1424, 1437, 1473, 1484, 1501, 1508, 1512, 1513, 1529, 2294, 2976, 3001, 3015, 3039, 3058, 3060, 3073, 3117, 3120, 3126, 3144
Zero-point energy: 432.3 kJ/mol
Entropy at 298.15 K (vibrations below 60 cm^-1 counted as 60): 398.1 J/(mol K)
Rotational constants (GHz): 2.636, 1.403, 1.095

19
COC[C@H](C)CC#N
C -2.7188 -0.3799 -0.6401
O -1.5865 0.3985 -0.3238
C -0.3894 -0.2743 -0.6401
C 0.7835 0.5894 -0.2228
C 2.0969 -0.0936 -0.5741
C 0.7007 0.9333 1.2703
C 0.7632 -0.2654 2.1080
N 0.8132 -1.2360 2.7347
H -2.7102 -1.3249 -0.0902
H -3.5961 0.1932 -0.3562
H -2.7601 -0.5960 -1.7117
H -0.3384 -0.4739 -1.7173
H -0.3491 -1.2397 -0.1179
H 0.7078 1.5362 -0.7612
H 2.1521 -0.3008 -1.6421
H 2.9459 0.5350 -0.3084
H 2.1972 -1.0384 -0.0390
H 1.5235 1.5902 1.5516
H -0.2353 1.4469 1.4804

### C#C[C@@]1(C=C)C[C@H](CO)C1, C9H12O

Harmonic vibrations (cm^-1): 59, 85, 94, 144, 163, 224, 245, 256, 309, 365, 430, 457, 500, 558, 597, 638, 651, 685, 727, 847, 872, 937, 944, 947, 980, 1018, 1028, 1052, 1076, 1095, 1127, 1182, 1205, 1232, 1249, 1263, 1282, 1292, 1309, 1326, 1378, 1455, 1464, 1474, 1498, 1526, 1690, 2164, 2990, 3030, 3056, 3068, 3088, 3134, 3146, 3148, 3157, 3243, 3464, 3858
Zero-point energy: 487.3 kJ/mol
Entropy at 298.15 K (vibrations below 60 cm^-1 counted as 60): 425.9 J/(mol K)
Rotational constants (GHz): 1.989, 0.863, 0.706

22
C#C[C@@]1(C=C)C[C@H](CO)C1
C 1.6103 2.1504 -1.9656
C 0.8975 1.6214 -1.1487
C 0.0429 0.9826 -0.1484
C -0.8924 1.9932 0.4444
C -2.2210 1.9272 0.4033
C -0.5195 -0.3725 -0.6641
C 0.6955 -1.0819 -0.0327
C 0.4574 -2.3939 0.6602
O 0.1111 -3.3529 -0.3299
C 0.9099 0.1574 0.8594
H 2.2314 2.6191 -2.6874
H -0.4105 2.8340 0.9323
H -2.8274 2.6972 0.8571
H -2.7371 1.1153 -0.0897
H -1.4318 -0.6355 -0.1289
H -0.6774 -0.4686 -1.7338
H 1.5015 -1.1846 -0.7584
H 1.3580 -2.7003 1.2023
H -0.3548 -2.2773 1.3866
H -0.0455 -4.1940 0.1009
H 0.3768 0.0605 1.8061
H 1.9250 0.5033 1.0352

### C#C[C@@]1(C=C)C[C@@H](CO)C1, C9H12O

Harmonic vibrations (cm^-1): 59, 77, 98, 163, 170, 179, 268, 292, 323, 410, 418, 454, 512, 533, 575, 641, 651, 684, 736, 846, 866, 926, 936, 940, 988, 1019, 1034, 1054, 1062, 1092, 1124, 1165, 1203, 1233, 1245, 1270, 1280, 1300, 1331, 1356, 1391, 1430, 1451, 1479, 1507, 1516, 1691, 2166, 2998, 3052, 3069, 3083, 3096, 3124, 3135, 3149, 3162, 3246, 3464, 3837
Zero-point energy: 487.8 kJ/mol
Entropy at 298.15 K (vibrations below 60 cm^-1 counted as 60): 424.6 J/(mol K)
Rotational constants (GHz): 2.033, 0.856, 0.695

22
C#C[C@@]1(C=C)C[C@@H](CO)C1
C 2.3938 2.1109 1.3699
C 1.4505 1.5765 0.8408
C 0.3249 0.9102 0.1971
C -0.5740 1.9256 -0.4552
C -1.8931 2.0267 -0.3107
C 0.7023 -0.2209 -0.8175
C -0.4302 -1.0836 -0.2183
C -0.1572 -2.5526 -0.0191
O -0.0592 -3.2583 -1.2468
C -0.3992 -0.1801 1.0311
H 3.2195 2.5860 1.8377
H -0.0587 2.6120 -1.1185
H -2.4570 1.3730 0.3385
H -2.4464 2.7830 -0.8477
H 0.6547 0.0455 -1.8713
H 1.6853 -0.6290 -0.5784
H -1.3534 -0.9506 -0.7811
H 0.7555 -2.6787 0.5746
H -0.9758 -3.0208 0.5265
H 0.6732 -2.8872 -1.7427
H 0.2820 -0.5774 1.7832
H -1.3378 0.0897 1.5078

### O/N=C/c1ncnc(N/C(=N/c2ccncn2)C(F)(F)F)n1, C10H7F3N8O

Harmonic vibrations (cm^-1): 15, 32, 42, 58, 62, 74, 87, 100, 129, 152, 184, 198, 244, 265, 278, 287, 310, 379, 392, 412, 458, 466, 471, 514, 521, 552, 579, 594, 623, 670, 684, 708, 723, 726, 754, 796, 807, 842, 857, 876, 957, 962, 982, 1001, 1004, 1012, 1019, 1020, 1044, 1086, 1150, 1186, 1188, 1210, 1221, 1249, 1256, 1294, 1307, 1328, 1342, 1366, 1406, 1421, 1441, 1483, 1499, 1555, 1594, 1601, 1620, 1634, 1678, 1750, 3168, 3182, 3191, 3197, 3224, 3622, 3832
Zero-point energy: 503.6 kJ/mol
Entropy at 298.15 K (vibrations below 60 cm^-1 counted as 60): 592.9 J/(mol K)
Rotational constants (GHz): 0.622, 0.129, 0.113

29
O/N=C/c1ncnc(N/C(=N/c2ccncn2)C(F)(F)F)n1
O 6.3667 2.3620 -1.0254
N 5.0658 1.9753 -0.7510
C 4.8960 0.7459 -1.0499
C 3.5869 0.1143 -0.8409
N 3.5218 -1.1784 -1.1858
C 2.3322 -1.7352 -0.9758
N 1.2511 -1.1377 -0.4850
C 1.4453 0.1464 -0.1962
N 0.4261 0.8980 0.3494
C -0.9002 0.5657 0.5055
N -1.4569 -0.3751 -0.1307
C -2.7330 -0.8453 0.1614
C -3.6574 -0.9999 -0.8719
C -4.8848 -1.5266 -0.5234
N -5.1850 -1.9048 0.7265
C -4.2159 -1.7329 1.6187
N -3.0015 -1.2197 1.4111
C -1.5898 1.5098 1.5073
F -1.0407 2.7358 1.4239
F -2.8801 1.6424 1.2487
F -1.4349 1.0949 2.7558
N 2.5828 0.8283 -0.3427
H 6.3747 3.2853 -0.7612
H 5.6904 0.1315 -1.4580
H 2.2314 -2.7828 -1.2262
H 0.7163 1.8202 0.6315
H -3.4153 -0.7158 -1.8839
H -5.6609 -1.6609 -1.2653
H -4.4311 -2.0408 2.6333